Conformers, computed (gas phase, atoms numbered as in the SMILES, hydrogens last, from a machine-learned potential, ±0.1 kcal/mol):

Nc1cc(S)nc(C(F)F)n1

| conformer | shape | energy above the lowest (kcal/mol) |
| --- | --- | --- |
| 1 | H12-N1-C2-C3 17°; C3-C4-S5-H15 -180°; N6-C7-C8-F9 -123° | 0.00 |
| 2 | H12-N1-C2-C3 -18°; C3-C4-S5-H15 -180°; N6-C7-C8-F9 61° | 0.21 |
| 3 | H12-N1-C2-C3 -169°; C3-C4-S5-H15 0°; N6-C7-C8-F9 119° | 0.99 |

Nc1cc([N+](=O)[O-])c2oc(O)nc2c1

| conformer | shape | energy above the lowest (kcal/mol) |
| --- | --- | --- |
| 1 | H15-N1-C2-C3 -157°; C3-C4-N5-O6 1°; O9-C10-O11-H18 -180° | 0.00 |
| 2 | H15-N1-C2-C3 25°; C3-C4-N5-O6 179°; O9-C10-O11-H18 0° | 1.35 |

Nc1cc2c(O)c(NO)nnc2c(C(F)F)n1

| conformer | shape | energy above the lowest (kcal/mol) |
| --- | --- | --- |
| 1 | H18-N1-C2-C3 -23°; C4-C5-O6-H21 -165°; C5-C7-N8-O9 -44°; C7-N8-O9-H23 146°; C12-C13-C14-F15 121°; hydrogen bond O6-H···O9 1.90 Å | 0.00 |
| 2 | H18-N1-C2-C3 -22°; C4-C5-O6-H21 -170°; C5-C7-N8-O9 -52°; C7-N8-O9-H23 -58°; C12-C13-C14-F15 130°; hydrogen bond O6-H···O9 1.98 Å | 1.00 |
| 3 | H18-N1-C2-C3 163°; C4-C5-O6-H21 -165°; C5-C7-N8-O9 -44°; C7-N8-O9-H23 146°; C12-C13-C14-F15 59°; hydrogen bond O6-H···O9 1.91 Å | 1.11 |
| 4 | H18-N1-C2-C3 20°; C4-C5-O6-H21 179°; C5-C7-N8-O9 111°; C7-N8-O9-H23 52°; C12-C13-C14-F15 148° | 1.61 |
| 5 | H18-N1-C2-C3 166°; C4-C5-O6-H21 3°; C5-C7-N8-O9 162°; C7-N8-O9-H23 19°; C12-C13-C14-F15 -128°; hydrogen bond O9-H···N10 1.95 Å | 5.04 |